Computed proton affinities (isolated molecules, 298.15 K, ±0.5 kcal/mol):

CC(=O)OCNCC1CC1:

ion formed	atom	proton affinity (kcal/mol)
CC(=O)OC[NH2+]CC1CC1	N	223.1

CC(=O)OCNCC=O:

ion formed	atom	proton affinity (kcal/mol)
CC(=O)OC[NH2+]CC=O	N	216.3
CC(=[OH+])OCNCC=O	O	209.9

CC(=O)OCNCCl:

ion formed	atom	proton affinity (kcal/mol)
CC(=O)OC[NH2+]CCl	N	207.3
CC(=[OH+])OCNCCl	O	199.3